# Enthalpies of isomers, computed (isolated molecules, 298.15 K)

## C7H13NO2 (±1.9 kJ/mol)

isomer: enthalpy above the lowest of these (kJ/mol)
CC(C)(C)CC(=N)C(=O)O: 0.0
CCC/C(CC(=O)O)=N\C: 29.3
CC(=O)N1CCO[C@H](C)C1: 40.2
CO/C=N/C(=O)CC(C)C: 71.8
O=C(CO)NCC1CCC1: 96.5
COC(=O)N1C[C@H]1C(C)C: 114.3
O/N=C/[C@H]1CCC[C@@H](O)C1: 182.0
C[C@H](CC1CC1)C[N+](=O)[O-]: 367.8

## C18H20N4 (±4 kJ/mol)

CCc1nccnc1NCN(C)c1cccc2ccccc12: 0.0
CN[C@H]1C[C@H](Cc2cc3cnccc3cn2)Cc2[nH]ccc21: 8.0
C(#C[C@H]1CCCCN1CCc1cncnn1)c1ccccc1: 288.8

## C4H9NO2 (±0.7 kJ/mol)

NCO/C=C/CO: 0.0
NCO/C=C\CO: 5.8